Calculated geometry (isolated molecules, Å, at the energy minimum)

**CC(=O)NCc1ccncc1, C8H10N2O**

Rotational constants (GHz): 2.588, 0.610, 0.558

21
C8H10N2O
O -0.035 -0.733 -2.494
C -1.071 -2.745 -1.726
C 1.366 -0.311 -0.131
H 0.286 -2.086 0.318
C -0.285 1.596 -0.150
H 1.507 0.509 2.496
C -0.160 -1.551 -1.600
H 1.766 0.031 -1.083
H -2.101 -2.393 -1.737
C -0.960 2.603 0.527
C 0.808 1.084 1.902
H -0.948 -3.463 -0.918
C 0.626 0.810 0.552
H -0.462 1.419 -1.202
C 0.082 2.115 2.488
H -0.875 -3.231 -2.678
H 0.211 2.344 3.538
N 0.516 -1.450 -0.423
N -0.792 2.873 1.826
H -1.670 3.228 0.002
H 2.192 -0.648 0.493

**CC(C)(C)c1ccc(NC(=O)c2ccccc2NO)cc1, C17H20N2O2**

Rotational constants (GHz): 0.883, 0.112, 0.103

41
C17H20N2O2
H 4.494 0.051 2.345
H -3.408 -0.034 -6.047
H 1.338 1.079 -0.835
C 2.670 -0.181 3.512
C -4.768 0.199 -2.947
H 1.851 1.556 4.527
H 1.104 0.035 5.015
C -3.594 0.322 -2.221
H 2.059 -2.184 4.128
C 2.046 0.503 4.733
C -0.158 -0.043 0.209
C -3.465 0.055 -4.974
C 1.695 -0.116 2.342
H -3.650 0.475 -1.151
O -1.104 0.438 -6.253
C -4.692 0.061 -4.329
H -0.734 -0.338 -6.679
C 0.440 -0.726 2.448
H 2.724 0.440 5.586
H 3.850 1.572 2.979
C 2.965 -1.646 3.849
C -2.344 0.307 -2.844
H 4.656 0.435 4.058
H -0.363 0.723 -4.431
N -1.142 -0.058 -0.796
C 3.993 0.513 3.196
C -2.280 0.185 -4.247
H -1.434 -1.175 1.520
H -1.968 -0.588 -0.579
C -0.470 -0.692 1.407
H -5.724 0.225 -2.446
O -0.102 1.039 -2.500
H 2.938 1.017 1.007
C 1.984 0.529 1.142
H -5.596 -0.032 -4.914
H 3.662 -1.705 4.686
H 0.161 -1.239 3.358
C 1.081 0.575 0.080
H 3.410 -2.156 2.994
C -1.090 0.471 -2.050
N -1.034 0.109 -4.876

**CC(=O)C[C@@H](O)/C=C/C(=O)Br, C7H9BrO3**

Rotational constants (GHz): 1.804, 0.269, 0.243

20
C7H9BrO3
O 0.313 1.783 -0.134
H 0.514 2.085 0.759
H 0.046 1.610 -2.472
H -0.366 -1.378 0.806
H 1.646 -0.760 3.916
H 2.248 -1.524 2.423
C 0.700 -0.088 2.125
C -1.034 0.304 -3.790
Br -2.228 -1.271 -3.834
O -0.721 0.805 -4.818
H 0.690 -2.003 3.070
C 1.365 -1.156 2.946
H -1.630 -0.681 -1.316
O 0.536 1.039 2.549
C -0.608 0.749 -2.458
C 0.251 -0.479 0.734
H 1.135 -0.752 0.151
H -1.385 0.895 0.627
C -0.970 0.177 -1.309
C -0.501 0.646 0.026

**CC(=O)C[C@@H](O)/C=C\C(=O)Br, C7H9BrO3**

Rotational constants (GHz): 1.746, 0.295, 0.266

20
C7H9BrO3
H 1.659 0.891 3.194
C 1.662 1.929 1.281
H -0.925 -1.377 -3.639
O -2.006 -0.394 1.134
H 0.248 -2.229 -2.595
C -0.094 -0.688 -0.330
C 0.074 0.189 1.994
H 0.583 -0.588 -3.121
H -0.890 1.172 0.365
C -0.760 0.159 0.753
H -0.260 -0.495 2.766
H 0.012 -1.718 0.023
H -2.552 -0.366 0.340
C -0.903 -0.717 -1.609
O 1.361 2.062 0.138
O -2.048 -0.313 -1.647
H 0.907 -0.315 -0.554
C 1.149 0.950 2.246
C -0.215 -1.269 -2.825
Br 2.998 3.117 2.085